# Conformers of CS[C@H]1[C@@H](C(N)=O)CCN[C@@H]1P(C)C, computed (isolated molecules, atoms numbered as in the SMILES, hydrogens last, from a machine-learned potential, ±0.1 kcal/mol)

conformer,shape,relative energy (kcal/mol)
1,C1-S2-C3-C4 -87°; C3-C4-C5-N6 -105°; C4-C5-N6-H20 21°; N10-C11-P12-C13 -60°; S2 on C3 equatorial; C5 on C4 axial; P12 on C11 equatorial,0.00
2,C1-S2-C3-C4 141°; C3-C4-C5-N6 -95°; C4-C5-N6-H20 21°; N10-C11-P12-C13 -43°; S2 on C3 equatorial; C5 on C4 axial; P12 on C11 equatorial,1.42
3,C1-S2-C3-C4 88°; C3-C4-C5-N6 -75°; C4-C5-N6-H20 -173°; N10-C11-P12-C13 158°; S2 on C3 axial; C5 on C4 equatorial; P12 on C11 axial,1.83
4,C1-S2-C3-C4 139°; C3-C4-C5-N6 -92°; C4-C5-N6-H20 169°; N10-C11-P12-C13 53°; S2 on C3 equatorial; C5 on C4 axial; P12 on C11 equatorial,1.88